# Enthalpies of isomers (computed, isolated molecules, 298.15 K)

## C12H13BN2O2 (±3 kJ/mol)

isomer	ΔH relative to the lowest isomer listed (kJ/mol)
OB(O)c1ccc(CCc2ccnnc2)cc1	48.0
C[C@H](c1ccccc1)c1ccnnc1B(O)O	30.1
OB(O)c1c[nH]c(/C=C/Cc2ccncc2)c1	0.0

## C9H17NO3 (±1 kJ/mol)

isomer	ΔH relative to the lowest isomer listed (kJ/mol)
CO[C@]12CCCCN[C@@H]1O[C@H](O)C2	30.3
CO[C@]12CCCCN[C@@H]1O[C@@H](O)C2	21.7
CO[C@]12CCCCN[C@H]1O[C@@H](O)C2	13.3
CO[C@]12CCCCN[C@H]1O[C@H](O)C2	0.0

## C4H7NO (±1.2 kJ/mol)

isomer	ΔH relative to the lowest isomer listed (kJ/mol)
C1O[C@H]1N1CC1	225.5
NCC1=C[C@H]1O	222.8
C[C@H](C#N)CO	0.0

## C6H8O2S (±1.7 kJ/mol)

isomer	ΔH relative to the lowest isomer listed (kJ/mol)
C=C[C@H]1C=C1S(C)(=O)=O	287.6
COCc1ccc(O)s1	40.6
C=C/C(O)=C/C(=O)CS	0.1
C=C(C)C(=O)C(=O)SC	0.0